Calculated conformers (isolated molecules, atoms numbered as in the SMILES, hydrogens last, machine-learned potential, ±0.4 kJ/mol):

NC[C@H]1CC[C@@H]1OC(F)(F)F:

| conformer | shape | relative energy (kJ/mol) |
| --- | --- | --- |
| 1 | H12-N1-C2-C3 -162°; N1-C2-C3-C4 -49°; C5-C6-O7-C8 84°; C6-O7-C8-F9 -59° | 0.0 |
| 2 | H12-N1-C2-C3 159°; N1-C2-C3-C4 -61°; C5-C6-O7-C8 -174°; C6-O7-C8-F9 -49° | 1.0 |
| 3 | H12-N1-C2-C3 -67°; N1-C2-C3-C4 70°; C5-C6-O7-C8 83°; C6-O7-C8-F9 -59° | 2.6 |
| 4 | H12-N1-C2-C3 -57°; N1-C2-C3-C4 67°; C5-C6-O7-C8 81°; C6-O7-C8-F9 61° | 3.0 |
| 5 | H12-N1-C2-C3 69°; N1-C2-C3-C4 66°; C5-C6-O7-C8 -176°; C6-O7-C8-F9 68° | 3.5 |

CN(C)[C@H]1CC[C@]2(/N=N/c3cccnc3)CCCC[C@@H]12:

| conformer | shape | relative energy (kJ/mol) |
| --- | --- | --- |
| 1 | C1-N2-C4-C5 154°; C6-C7-N8-N9 -12°; N8-N9-C10-C11 153°; C6 on C7 equatorial; N8 on C7 axial; C4 on C20 equatorial | 0.0 |
| 2 | C1-N2-C4-C5 174°; C6-C7-N8-N9 -21°; N8-N9-C10-C11 -30°; C6 on C7 equatorial; N8 on C7 axial; C4 on C20 equatorial | 2.8 |
| 3 | C1-N2-C4-C5 -65°; C6-C7-N8-N9 -20°; N8-N9-C10-C11 -1°; C6 on C7 equatorial; N8 on C7 axial; C4 on C20 equatorial | 3.9 |
| 4 | C1-N2-C4-C5 176°; C6-C7-N8-N9 -19°; N8-N9-C10-C11 148°; C6 on C7 equatorial; N8 on C7 axial; C4 on C20 equatorial | 4.1 |
| 5 | C1-N2-C4-C5 -66°; C6-C7-N8-N9 -22°; N8-N9-C10-C11 174°; C6 on C7 equatorial; N8 on C7 axial; C4 on C20 equatorial | 6.5 |

CN(C)[C@H]1CC[C@@]2(/N=N/c3cccnc3)CCCC[C@@H]12:

| conformer | shape | relative energy (kJ/mol) |
| --- | --- | --- |
| 1 | C1-N2-C4-C5 55°; C6-C7-N8-N9 -115°; N8-N9-C10-C11 -158° | 0.0 |
| 2 | C1-N2-C4-C5 57°; C6-C7-N8-N9 -23°; N8-N9-C10-C11 -166° | 0.4 |
| 3 | C1-N2-C4-C5 172°; C6-C7-N8-N9 37°; N8-N9-C10-C11 -163°; C6 on C7 axial; N8 on C7 equatorial; C4 on C20 equatorial | 0.9 |
| 4 | C1-N2-C4-C5 175°; C6-C7-N8-N9 -164°; N8-N9-C10-C11 -4°; C6 on C7 axial; N8 on C7 equatorial; C4 on C20 equatorial | 0.9 |
| 5 | C1-N2-C4-C5 174°; C6-C7-N8-N9 -168°; N8-N9-C10-C11 157°; C6 on C7 axial; N8 on C7 equatorial; C4 on C20 equatorial | 4.1 |

CC[C@H](C(C)(C)C)C(C)(C)c1ccc2ncnc(S(N)(=O)=O)c2c1:

| conformer | shape | relative energy (kJ/mol) |
| --- | --- | --- |
| 1 | C1-C2-C3-C4 -126°; C2-C3-C4-C5 67°; C2-C3-C8-C9 -45°; C3-C8-C11-C12 54°; N17-C18-S19-N20 -1° | 0.0 |
| 2 | C1-C2-C3-C4 -126°; C2-C3-C4-C5 -52°; C2-C3-C8-C9 73°; C3-C8-C11-C12 -133°; N17-C18-S19-N20 1° | 1.4 |
| 3 | C1-C2-C3-C4 -116°; C2-C3-C4-C5 179°; C2-C3-C8-C9 71°; C3-C8-C11-C12 -70°; N17-C18-S19-N20 0° | 6.1 |

O=C(O)C[C@H]1C=CCC[C@H]1Cc1ccccc1:

| conformer | shape | relative energy (kJ/mol) |
| --- | --- | --- |
| 1 | O1-C2-O3-H18 1°; O1-C2-C4-C5 20°; C2-C4-C5-C6 62°; C9-C10-C11-C12 -68°; C10-C11-C12-C13 -73° | 0.0 |
| 2 | O1-C2-O3-H18 1°; O1-C2-C4-C5 11°; C2-C4-C5-C6 65°; C9-C10-C11-C12 180°; C10-C11-C12-C13 60° | 0.0 |
| 3 | O1-C2-O3-H18 -6°; O1-C2-C4-C5 126°; C2-C4-C5-C6 155°; C9-C10-C11-C12 -176°; C10-C11-C12-C13 -146° | 2.4 |
| 4 | O1-C2-O3-H18 0°; O1-C2-C4-C5 -127°; C2-C4-C5-C6 50°; C9-C10-C11-C12 -177°; C10-C11-C12-C13 -121° | 2.7 |
| 5 | O1-C2-O3-H18 0°; O1-C2-C4-C5 -126°; C2-C4-C5-C6 52°; C9-C10-C11-C12 -67°; C10-C11-C12-C13 -73° | 2.8 |

O=C(O)C[C@H]1C=CCC[C@@H]1Cc1ccccc1:

| conformer | shape | relative energy (kJ/mol) |
| --- | --- | --- |
| 1 | O1-C2-O3-H18 -1°; O1-C2-C4-C5 -13°; C2-C4-C5-C6 166°; C9-C10-C11-C12 61°; C10-C11-C12-C13 -107° | 0.0 |
| 2 | O1-C2-O3-H18 1°; O1-C2-C4-C5 15°; C2-C4-C5-C6 69°; C9-C10-C11-C12 66°; C10-C11-C12-C13 -105° | 2.3 |
| 3 | O1-C2-O3-H18 1°; O1-C2-C4-C5 15°; C2-C4-C5-C6 65°; C9-C10-C11-C12 61°; C10-C11-C12-C13 -108° | 3.0 |
| 4 | O1-C2-O3-H18 1°; O1-C2-C4-C5 15°; C2-C4-C5-C6 72°; C9-C10-C11-C12 178°; C10-C11-C12-C13 -78° | 3.7 |
| 5 | O1-C2-O3-H18 0°; O1-C2-C4-C5 110°; C2-C4-C5-C6 173°; C9-C10-C11-C12 59°; C10-C11-C12-C13 -111° | 3.7 |